Calculated vibrations (gas phase, harmonic)

**C[C@H](c1csnn1)[C@H]1CCCc2ccccc21, C14H16N2S**

Harmonic vibrations (cm^-1): 25, 37, 55, 101, 120, 169, 204, 233, 238, 266, 286, 322, 360, 415, 432, 472, 476, 488, 530, 559, 582, 600, 622, 658, 723, 730, 760, 784, 796, 808, 819, 866, 883, 898, 905, 919, 953, 968, 984, 999, 1002, 1023, 1058, 1081, 1087, 1110, 1120, 1141, 1165, 1169, 1176, 1207, 1221, 1230, 1261, 1267, 1272, 1316, 1330, 1334, 1339, 1366, 1370, 1377, 1386, 1401, 1419, 1483, 1489, 1496, 1498, 1502, 1510, 1523, 1529, 1626, 1651, 3010, 3014, 3031, 3039, 3045, 3053, 3079, 3086, 3092, 3119, 3142, 3159, 3168, 3188, 3204, 3248
Zero-point energy: 171.9 kcal/mol
Entropy at 298.15 K (vibrations below 60 cm^-1 counted as 60): 499.9 J/(mol K)
Rotational constants (GHz): 0.585, 0.392, 0.335

**C[C@H](c1n[nH]c(OC(F)(F)F)n1)C1CCCCCC1, C12H18F3N3O**

Harmonic vibrations (cm^-1): 13, 32, 46, 51, 67, 88, 119, 141, 188, 200, 230, 234, 257, 292, 303, 323, 334, 369, 377, 410, 442, 451, 482, 496, 518, 567, 605, 625, 695, 715, 722, 737, 765, 782, 822, 845, 847, 886, 906, 938, 961, 976, 1001, 1016, 1029, 1045, 1054, 1085, 1090, 1099, 1131, 1152, 1154, 1173, 1211, 1219, 1238, 1238, 1268, 1268, 1278, 1296, 1304, 1317, 1320, 1324, 1349, 1357, 1370, 1388, 1395, 1404, 1407, 1410, 1418, 1428, 1488, 1491, 1493, 1496, 1500, 1503, 1510, 1514, 1519, 1577, 1611, 3012, 3016, 3019, 3022, 3024, 3025, 3026, 3032, 3053, 3055, 3060, 3063, 3068, 3073, 3080, 3130, 3136, 3682
Zero-point energy: 192.1 kcal/mol
Entropy at 298.15 K (vibrations below 60 cm^-1 counted as 60): 568.8 J/(mol K)
Rotational constants (GHz): 0.629, 0.189, 0.167

**C[C@H](c1nc(B(O)O)[nH]c1NNC#N)[Si](C)(C)C, C9H18BN5O2Si**

Harmonic vibrations (cm^-1): 28, 32, 43, 58, 64, 81, 98, 117, 134, 141, 150, 156, 171, 178, 198, 206, 212, 220, 222, 242, 259, 307, 328, 358, 410, 455, 474, 528, 544, 560, 584, 598, 610, 638, 650, 654, 682, 689, 696, 699, 705, 729, 749, 759, 768, 789, 849, 860, 871, 877, 978, 988, 1026, 1042, 1056, 1062, 1088, 1120, 1149, 1189, 1234, 1274, 1284, 1288, 1294, 1327, 1347, 1405, 1414, 1427, 1449, 1455, 1460, 1467, 1467, 1471, 1474, 1484, 1502, 1513, 1523, 1550, 1627, 2270, 3012, 3025, 3026, 3029, 3034, 3093, 3103, 3107, 3108, 3109, 3113, 3120, 3122, 3555, 3580, 3625, 3803, 3862
Zero-point energy: 179.5 kcal/mol
Entropy at 298.15 K (vibrations below 60 cm^-1 counted as 60): 641.8 J/(mol K)
Rotational constants (GHz): 0.442, 0.291, 0.210

**C[C@H](c1nc(C(C)(C)C)ns1)[C@H]1CCC[C@](/C=N\O)(NO)C1, C15H26N4O2S**

Harmonic vibrations (cm^-1): 18, 21, 32, 50, 72, 85, 99, 110, 121, 134, 158, 197, 202, 221, 230, 242, 263, 275, 276, 280, 294, 306, 315, 331, 335, 338, 344, 362, 403, 412, 416, 426, 446, 481, 487, 525, 549, 567, 616, 647, 667, 709, 770, 775, 806, 819, 842, 855, 862, 882, 893, 908, 916, 932, 953, 959, 961, 964, 968, 978, 1006, 1042, 1052, 1053, 1059, 1082, 1083, 1118, 1119, 1129, 1148, 1160, 1199, 1224, 1239, 1248, 1262, 1265, 1286, 1306, 1328, 1336, 1343, 1346, 1356, 1358, 1374, 1382, 1393, 1394, 1395, 1400, 1403, 1408, 1411, 1426, 1464, 1482, 1483, 1485, 1490, 1491, 1495, 1501, 1503, 1505, 1507, 1510, 1524, 1531, 1546, 1704, 2995, 3015, 3017, 3026, 3030, 3033, 3040, 3043, 3043, 3058, 3077, 3086, 3092, 3106, 3108, 3114, 3118, 3119, 3122, 3128, 3129, 3136, 3162, 3500, 3833, 3846
Zero-point energy: 257.9 kcal/mol
Entropy at 298.15 K (vibrations below 60 cm^-1 counted as 60): 664.8 J/(mol K)
Rotational constants (GHz): 0.504, 0.123, 0.117

**C[C@H](c1nc(C(N)=O)no1)c1nonc1C(F)(F)F, C8H6F3N5O3**

Harmonic vibrations (cm^-1): 18, 28, 39, 49, 58, 109, 135, 153, 168, 208, 229, 245, 274, 280, 300, 326, 373, 399, 418, 440, 506, 512, 571, 578, 610, 640, 659, 669, 707, 740, 759, 783, 793, 810, 927, 931, 938, 994, 1010, 1041, 1055, 1093, 1104, 1110, 1146, 1203, 1229, 1241, 1282, 1288, 1351, 1392, 1417, 1428, 1446, 1502, 1506, 1544, 1558, 1613, 1620, 1635, 1794, 3062, 3067, 3150, 3154, 3602, 3744
Zero-point energy: 101.2 kcal/mol
Entropy at 298.15 K (vibrations below 60 cm^-1 counted as 60): 550.0 J/(mol K)
Rotational constants (GHz): 0.551, 0.288, 0.245

**C[C@H](c1nc(Cl)c([N+](=O)[O-])o1)c1c(C(=O)O)ccc2snnc12, C12H7ClN4O5S**

Harmonic vibrations (cm^-1): 24, 28, 37, 57, 59, 73, 106, 130, 148, 162, 171, 195, 206, 230, 243, 262, 283, 314, 326, 351, 381, 390, 476, 489, 504, 514, 542, 565, 583, 599, 610, 632, 642, 655, 659, 718, 724, 757, 766, 785, 804, 840, 848, 860, 898, 966, 982, 989, 1034, 1089, 1107, 1116, 1163, 1187, 1204, 1226, 1242, 1245, 1252, 1303, 1320, 1350, 1363, 1377, 1394, 1413, 1414, 1438, 1495, 1501, 1507, 1576, 1592, 1599, 1618, 1633, 1790, 3057, 3098, 3144, 3152, 3212, 3231, 3772
Zero-point energy: 121.2 kcal/mol
Entropy at 298.15 K (vibrations below 60 cm^-1 counted as 60): 609.3 J/(mol K)
Rotational constants (GHz): 0.321, 0.162, 0.138